Effects of one substituent (calculated, gas phase, 298.15 K, machine-learned potential, ±0.6 kcal/mol):

Bond dissociation enthalpy

substituent: molecule; product; bond dissociation enthalpy (kcal/mol)
nitro: COC(C[N+](=O)[O-])(OC)C(C)C; C[O] + CO[C](C[N+](=O)[O-])C(C)C; 84.8
isopropyl: COC(CC(C)C)(OC)C(C)C; C[O] + CO[C](CC(C)C)C(C)C; 86.5
acetoxy: COC(COC(C)=O)(OC)C(C)C; C[O] + CO[C](COC(C)=O)C(C)C; 86.7
carboxy: COC(CC(=O)O)(OC)C(C)C; C[O] + CO[C](CC(=O)O)C(C)C; 88.1
phenoxy: COC(COc1ccccc1)(OC)C(C)C; C[O] + CO[C](COc1ccccc1)C(C)C; 88.4
2-furyl: COC(Cc1ccco1)(OC)C(C)C; C[O] + CO[C](Cc1ccco1)C(C)C; 88.4
acetamido: COC(CNC(C)=O)(OC)C(C)C; C[O] + CO[C](CNC(C)=O)C(C)C; 88.9
H: COC(C)(OC)C(C)C; C[O] + CO[C](C)C(C)C; 89.8

H: O=S(=O)(NCc1ccccc1)c1ccccc1; O=S(=O)(N[CH]c1ccccc1)c1ccccc1 + [H]; 84.6
amino: Nc1cccc(S(=O)(=O)NCc2ccccc2)c1; Nc1cccc(S(=O)(=O)N[CH]c2ccccc2)c1 + [H]; 84.8
fluoro: O=S(=O)(NCc1ccccc1)c1cccc(F)c1; O=S(=O)(N[CH]c1ccccc1)c1cccc(F)c1 + [H]; 84.8
methyl: Cc1cccc(S(=O)(=O)NCc2ccccc2)c1; Cc1cccc(S(=O)(=O)N[CH]c2ccccc2)c1 + [H]; 85.0
bromo: O=S(=O)(NCc1ccccc1)c1cccc(Br)c1; O=S(=O)(N[CH]c1ccccc1)c1cccc(Br)c1 + [H]; 85.6
mercapto: O=S(=O)(NCc1ccccc1)c1cccc(S)c1; O=S(=O)(N[CH]c1ccccc1)c1cccc(S)c1 + [H]; 85.8
hydroxy: O=S(=O)(NCc1ccccc1)c1cccc(O)c1; O=S(=O)(N[CH]c1ccccc1)c1cccc(O)c1 + [H]; 88.3
chloro: O=S(=O)(NCc1ccccc1)c1cccc(Cl)c1; O=S(=O)(N[CH]c1ccccc1)c1cccc(Cl)c1 + [H]; 88.6

Oxime formation with NO

substituent: molecule; product; reaction enthalpy (kcal/mol)
bromo: CCC(=O)CBr; CCC(CBr)=NO + O; -11.8
trifluoromethyl: CCC(=O)CC(F)(F)F; CCC(CC(F)(F)F)=NO + O; -11.5
chloro: CCC(=O)CCl; CCC(CCl)=NO + O; -11.4
nitro: CCC(=O)C[N+](=O)[O-]; CCC(C[N+](=O)[O-])=NO + O; -11.2
dimethylamino: CCC(=O)CN(C)C; CCC(CN(C)C)=NO + O; -11.1
cyano: CCC(=O)CC#N; CCC(CC#N)=NO + O; -11.0
carbamoyl: CCC(=O)CC(N)=O; CCC(CC(N)=O)=NO + O; -11.0
4-nitrophenyl: CCC(=O)Cc1ccc([N+](=O)[O-])cc1; CCC(Cc1ccc([N+](=O)[O-])cc1)=NO + O; -10.9
methoxycarbonyl: CCC(=O)CC(=O)OC; CCC(CC(=O)OC)=NO + O; -10.8
mercapto: CCC(=O)CS; CCC(CS)=NO + O; -10.7
diazomethyl: CCC(=O)CC=[N+]=[N-]; CCC(CC=[N+]=[N-])=NO + O; -10.7
carboxy: CCC(=O)CC(=O)O; CCC(CC(=O)O)=NO + O; -10.6
4-methoxyphenyl: CCC(=O)Cc1ccc(OC)cc1; CCC(Cc1ccc(OC)cc1)=NO + O; -10.6
methoxy: CCC(=O)COC; CCC(COC)=NO + O; -10.6
phenyl: CCC(=O)Cc1ccccc1; CCC(Cc1ccccc1)=NO + O; -10.6
methylsulfonyl: CCC(=O)CS(C)(=O)=O; CCC(CS(C)(=O)=O)=NO + O; -10.6
methylthio: CCC(=O)CSC; CCC(CSC)=NO + O; -10.5
benzyl: CCC(=O)CCc1ccccc1; CCC(CCc1ccccc1)=NO + O; -10.5
fluoro: CCC(=O)CF; CCC(CF)=NO + O; -10.4
2-furyl: CCC(=O)Cc1ccco1; CCC(Cc1ccco1)=NO + O; -10.4
vinyl: C=CCC(=O)CC; C=CCC(CC)=NO + O; -10.4
ethynyl: C#CCC(=O)CC; C#CCC(CC)=NO + O; -10.4
cyclopropyl: CCC(=O)CC1CC1; CCC(CC1CC1)=NO + O; -10.3
fluoromethyl: CCC(=O)CCF; CCC(CCF)=NO + O; -10.2
H: 2-butanone (CCC(C)=O); CCC(C)=NO + O; -10.1
methoxymethyl: CCC(=O)CCOC; CCC(CCOC)=NO + O; -9.9
isopropyl: CCC(=O)CC(C)C; CCC(CC(C)C)=NO + O; -9.8
tert-butyl: CCC(=O)CC(C)(C)C; CCC(CC(C)(C)C)=NO + O; -9.8
acetoxy: CCC(=O)COC(C)=O; CCC(COC(C)=O)=NO + O; -9.7
ethyl: CCCC(=O)CC; CCCC(CC)=NO + O; -9.6
methylsulfonyloxy: CCC(=O)COS(C)(=O)=O; CCC(COS(C)(=O)=O)=NO + O; -9.4
phosphonooxy: CCC(=O)COP(=O)(O)O; CCC(COP(=O)(O)O)=NO + O; -9.4
hydroxymethyl: CCC(=O)CCO; CCC(CCO)=NO + O; -9.4
methyl: CCC(=O)CC; CCC(CC)=NO + O; -9.3
amino: CCC(=O)CN; CCC(CN)=NO + O; -9.2
acetamido: CCC(=O)CNC(C)=O; CCC(CNC(C)=O)=NO + O; -9.1
aminomethyl: CCC(=O)CCN; CCC(CCN)=NO + O; -8.6
hydroxy: CCC(=O)CO; CCC(CO)=NO + O; -8.6
sulfooxy: CCC(=O)COS(=O)(=O)O; CCC(COS(=O)(=O)O)=NO + O; -7.4